Conformers of C#Cc1cnc(O[C@@H]2[C@@H](O)[C@@H](C=O)N[C@@H]2C(F)(F)F)c([N+](=O)[O-])n1 (computed, gas phase, atoms numbered as in the SMILES, hydrogens last, ±0.1 kcal/mol)

conformer: shape | relative energy (kcal/mol)
- 1: N5-C6-O7-C8 -7°; C6-O7-C8-C9 -162°; C8-C9-O10-H29 -73°; C9-C11-C12-O13 114°; N14-C15-C16-F17 176° | 0.00
- 2: N5-C6-O7-C8 18°; C6-O7-C8-C9 -77°; C8-C9-O10-H29 -45°; C9-C11-C12-O13 107°; N14-C15-C16-F17 174°; hydrogen bond O10-H···N5 1.94 Å | 1.97
- 3: N5-C6-O7-C8 7°; C6-O7-C8-C9 -148°; C8-C9-O10-H29 170°; C9-C11-C12-O13 -27°; N14-C15-C16-F17 -57°; hydrogen bond O10-H···O13 2.03 Å | 2.04
- 4: N5-C6-O7-C8 -11°; C6-O7-C8-C9 -86°; C8-C9-O10-H29 173°; C9-C11-C12-O13 -6°; N14-C15-C16-F17 -172°; hydrogen bond O10-H···O13 2.14 Å | 2.77